Computed positions (bohr), displacements from the relaxed shape (bohr), forces (hartree/bohr, ±0.00018) and work on the way back, half of force times distance (hartree), distorted molecules. Atoms in the order of the SMILES, hydrogens last

**COC[C@@](O)(C#N)CCC#N**

21
positions, displacements, forces, work
C 2.448 4.423 4.088 0.012 -0.019 -0.095 0.0062 -0.0043 0.0352 0.0016
O 1.591 1.992 3.447 0.149 -0.085 0.011 -0.0383 -0.0117 -0.0073 0.0024
C 0.555 1.868 0.940 -0.221 -0.160 0.070 0.1281 0.0560 -0.0237 0.0195
C -0.156 -0.713 0.251 0.062 -0.092 -0.082 -0.0280 -0.0242 0.0248 0.0008
O 1.651 -2.479 1.022 0.093 -0.043 -0.110 0.0211 0.0116 0.0547 0.0023
C -2.508 -1.118 1.696 0.132 -0.143 -0.013 -0.1742 -0.0149 0.0763 0.0109
N -4.710 -1.252 2.624 -0.149 0.009 -0.087 0.1548 0.0078 -0.0635 0.0087
C -0.983 -1.059 -2.466 -0.334 -0.059 0.020 0.3376 -0.2215 0.0668 0.0492
C -1.431 -3.754 -3.198 0.156 -0.085 -0.122 -0.0945 0.0311 0.0984 0.0147
C -2.108 -3.955 -5.659 -0.203 0.061 0.138 -0.0006 -0.0564 -0.2848 0.0213
N -2.167 -4.377 -8.108 -0.031 -0.145 -0.149 -0.0017 0.0380 0.2021 0.0178
H 2.743 4.300 6.215 -0.185 0.009 0.048 0.0022 0.0063 -0.0297 0.0009
H 4.199 4.864 3.082 0.080 -0.046 -0.004 0.0004 0.0001 0.0019 0.0000
H 1.077 5.916 3.745 0.047 -0.019 -0.192 -0.0043 -0.0017 -0.0031 -0.0002
H 2.617 2.522 -0.182 0.184 0.162 0.145 -0.0589 -0.0228 0.0090 0.0066
H -0.711 3.348 0.406 -0.040 -0.094 -0.033 -0.0181 0.0063 0.0070 0.0000
H 2.125 -1.988 2.915 -0.015 -0.079 0.138 -0.0152 -0.0145 -0.0663 0.0039
H 1.287 -0.672 -3.446 0.139 -0.001 -0.009 -0.0662 -0.0008 0.0180 0.0047
H -1.941 0.144 -2.901 0.065 -0.249 0.263 -0.2096 0.2401 -0.1006 0.0499
H -0.272 -5.100 -2.331 -0.032 -0.042 0.049 0.0259 -0.0166 0.0022 0.0000
H -3.414 -4.025 -2.118 -0.022 0.001 0.034 0.0334 -0.0079 -0.0173 0.0007

Sum of the work: 0.2156 hartree. Energy above the relaxed shape: 0.2174 hartree

**O=C/C(CCF)=N/O**

14
positions, displacements, forces, work
O -4.575 -1.254 -1.589 0.040 0.063 -0.069 -0.1028 -0.0038 0.0594 0.0042
C -2.694 -1.077 -2.638 -0.075 0.084 -0.018 0.1110 -0.0059 -0.0672 0.0038
C -0.371 0.177 -1.524 0.004 0.096 -0.028 -0.0086 -0.0168 -0.0001 0.0008
C -0.500 1.229 1.073 0.014 -0.032 0.011 -0.0052 0.0155 0.0029 0.0003
C 0.403 -0.611 3.124 0.047 -0.013 0.059 -0.0403 0.0039 -0.0185 0.0015
F 0.130 0.557 5.400 -0.046 0.019 -0.015 0.0044 0.0054 0.0131 0.0001
N 1.618 -0.048 -2.885 0.030 0.011 0.032 -0.0152 -0.0005 -0.0133 0.0004
O 3.669 1.080 -1.824 -0.009 0.027 -0.016 0.0162 0.0029 0.0056 0.0001
H -2.391 -2.017 -4.547 -0.063 -0.076 -0.023 0.0024 0.0119 0.0117 0.0007
H -2.493 1.779 1.440 -0.026 -0.004 0.001 0.0140 -0.0036 0.0006 0.0002
H 0.720 2.907 1.113 0.039 -0.026 -0.011 -0.0052 -0.0026 0.0037 0.0001
H -0.819 -2.274 3.137 0.020 0.001 0.052 0.0024 -0.0008 -0.0005 0.0000
H 2.284 -1.150 2.808 -0.033 -0.008 0.034 0.0287 -0.0059 -0.0005 0.0005
H 4.969 0.843 -3.078 0.006 -0.002 -0.004 -0.0019 0.0003 0.0028 0.0000

Sum of the work: 0.0127 hartree. Energy above the relaxed shape: 0.0122 hartree

**CC(C)(C)Cc1cccc(CC(=O)O)c1**

33
positions, displacements, forces, work
C -3.030 -2.627 -1.244 0.000 0.000 0.000 0.0001 0.0002 -0.0003 0.0000
C -3.541 -1.829 1.480 0.000 0.000 0.000 0.0005 -0.0001 0.0001 0.0000
C -2.073 -3.546 3.274 0.000 0.000 0.000 0.0000 0.0002 -0.0004 0.0000
C -6.363 -2.076 2.024 0.000 0.000 0.000 -0.0004 0.0002 0.0006 0.0000
C -2.807 0.964 1.902 0.000 0.000 0.000 0.0001 -0.0001 -0.0001 0.0000
C -0.071 1.589 1.456 0.000 0.000 0.000 -0.0004 -0.0002 0.0011 0.0000
C 1.681 1.516 3.429 0.000 0.000 0.000 -0.0017 0.0001 -0.0024 0.0000
C 4.215 2.041 2.996 0.000 0.000 0.000 -0.0807 0.0036 -0.0939 0.0000
C 5.046 2.647 0.578 0.000 0.000 0.000 -0.0024 -0.0002 -0.0013 0.0000
C 3.327 2.753 -1.409 0.000 0.000 0.000 0.0001 0.0001 -0.0003 0.0000
C 4.189 3.352 -4.065 0.000 0.000 0.000 -0.0003 0.0007 -0.0002 0.0000
C 4.137 0.976 -5.629 0.000 0.000 0.000 -0.0001 -0.0003 -0.0003 0.0000
O 2.334 0.197 -6.773 0.000 0.000 0.000 0.0001 0.0000 0.0000 0.0000
O 6.357 -0.272 -5.542 0.000 0.000 0.000 0.0000 -0.0001 0.0001 0.0000
C 0.786 2.232 -0.949 0.000 0.000 0.000 0.0006 0.0002 -0.0001 0.0000
H -3.652 -4.569 -1.540 0.000 0.000 0.000 -0.0001 -0.0002 0.0000 0.0000
H -4.052 -1.425 -2.573 0.000 0.000 0.000 0.0001 0.0000 0.0000 0.0000
H -1.025 -2.524 -1.705 0.000 0.000 0.000 -0.0002 0.0000 0.0001 0.0000
H -0.045 -3.433 2.931 0.000 0.000 0.000 -0.0002 0.0000 0.0000 0.0000
H -2.655 -5.507 3.017 0.000 0.000 0.000 -0.0001 0.0000 0.0001 0.0000
H -2.424 -3.031 5.240 0.000 0.000 0.000 0.0000 0.0000 0.0003 0.0000
H -6.792 -1.528 3.966 0.000 0.000 0.000 0.0001 -0.0001 -0.0003 0.0000
H -7.464 -0.872 0.763 0.000 0.000 0.000 0.0000 0.0000 -0.0001 0.0000
H -6.989 -4.021 1.757 0.000 0.000 0.000 0.0000 -0.0002 -0.0001 0.0000
H -3.308 1.468 3.841 0.000 0.000 0.000 0.0000 0.0001 0.0001 0.0000
H -3.978 2.125 0.658 0.000 0.000 0.000 -0.0001 0.0000 -0.0002 0.0000
H 1.046 1.048 5.318 0.000 0.000 0.000 0.0002 0.0001 -0.0001 0.0000
H 5.388 1.989 4.360 -0.159 0.007 -0.185 0.0839 -0.0037 0.0974 0.0157
H 7.021 3.045 0.236 0.000 0.000 0.000 0.0004 0.0000 0.0001 0.0000
H 2.912 4.699 -4.951 0.000 0.000 0.000 0.0003 -0.0004 0.0003 0.0000
H 6.093 4.122 -4.041 0.000 0.000 0.000 0.0001 0.0001 0.0000 0.0000
H 6.116 -1.812 -6.491 0.000 0.000 0.000 0.0000 0.0002 -0.0001 0.0000
H -0.542 2.314 -2.505 0.000 0.000 0.000 0.0000 -0.0001 0.0000 0.0000

Sum of the work: 0.0157 hartree. Energy above the relaxed shape: 0.0138 hartree

**N#Cc1ccc([C@@H]2COC(=O)[C@H]2N)cc1**

25
positions, displacements, forces, work
N 4.318 -9.374 3.181 0.000 0.000 0.000 -0.0001 0.0003 -0.0001 0.0000
C 3.456 -7.421 2.699 0.000 0.000 0.000 0.0002 -0.0004 0.0003 0.0000
C 2.383 -5.006 2.099 0.000 0.000 0.000 -0.0005 0.0001 -0.0003 0.0000
C 3.599 -2.794 2.854 0.000 0.000 0.000 0.0000 -0.0005 -0.0002 0.0000
C 2.546 -0.468 2.259 0.000 0.000 0.000 -0.0004 0.0017 -0.0005 0.0000
C 0.288 -0.303 0.911 0.000 0.000 0.000 -0.0010 -0.0008 -0.0019 0.0000
C -0.782 2.235 0.232 0.000 0.000 0.000 0.0362 -0.0174 -0.0407 0.0000
C -3.464 2.480 0.470 0.054 -0.196 -0.582 -0.0385 0.0590 0.2061 0.0668
O -4.446 4.650 -0.571 0.000 0.000 0.000 0.0071 -0.0036 -0.0434 0.0000
C -2.998 4.812 -2.666 0.000 0.000 0.000 -0.0032 0.0242 -0.0267 0.0000
O -3.325 6.345 -4.291 0.000 0.000 0.000 0.0036 0.0004 -0.0003 0.0000
C -0.965 2.788 -2.595 0.000 0.000 0.000 0.0259 0.0026 -0.0185 0.0000
N 1.335 3.704 -3.737 0.000 0.000 0.000 -0.0007 0.0025 -0.0049 0.0000
C -0.910 -2.538 0.167 0.000 0.000 0.000 0.0000 -0.0003 0.0001 0.0000
C 0.117 -4.874 0.750 0.000 0.000 0.000 0.0006 0.0002 0.0005 0.0000
H 5.353 -2.909 3.891 0.000 0.000 0.000 -0.0002 0.0002 0.0000 0.0000
H 3.495 1.248 2.835 0.000 0.000 0.000 0.0000 -0.0001 0.0002 0.0000
H 0.406 3.713 1.045 0.000 0.000 0.000 -0.0097 0.0022 0.0035 0.0000
H -4.689 1.001 0.786 0.000 0.000 0.000 -0.0245 -0.0380 -0.0180 0.0000
H -3.693 3.327 2.989 0.000 0.000 0.000 0.0045 -0.0316 -0.0559 0.0000
H -1.782 1.133 -3.553 0.000 0.000 0.000 -0.0001 -0.0006 0.0008 0.0000
H 0.889 4.851 -5.205 0.000 0.000 0.000 0.0011 0.0001 -0.0005 0.0000
H 2.396 2.268 -4.413 0.000 0.000 0.000 -0.0004 0.0000 0.0003 0.0000
H -2.661 -2.465 -0.887 0.000 0.000 0.000 0.0002 -0.0001 0.0001 0.0000
H -0.816 -6.595 0.172 0.000 0.000 0.000 0.0000 0.0000 -0.0001 0.0000

Sum of the work: 0.0668 hartree. Energy above the relaxed shape: 0.0828 hartree